Bond dissociation enthalpies, computed (gas phase, 298.15 K, some bonds left out, ±2 kJ/mol)

CC(=O)Nc1cc2c(Cl)noc2c(C(=CC#N)S(N)(=O)=O)c1C=O

bond: radicals formed, bond dissociation enthalpy (kJ/mol)
C-C: [CH]=C(c1c(C=O)c(NC(C)=O)cc2c(Cl)noc12)S(N)(=O)=O + [C]#N, 542
C-C: CC(=O)Nc1cc2c(Cl)noc2[c]c1C=O + N#CC=[C]S(N)(=O)=O, 503
C-N: CC([NH])=O + N#CC=C(c1c(C=O)[c]cc2c(Cl)noc12)S(N)(=O)=O, 482
C-H: CC(=O)Nc1[c]c2c(Cl)noc2c(C(=CC#N)S(N)(=O)=O)c1C=O + [H], 478
C-H: CC(=O)Nc1cc2c(Cl)noc2c(C(=[C]C#N)S(N)(=O)=O)c1C=O + [H], 457
N-H: CC(=O)Nc1cc2c(Cl)noc2c(C(=CC#N)S([NH])(=O)=O)c1C=O + [H], 456
N-H: CC(=O)[N]c1cc2c(Cl)noc2c(C(=CC#N)S(N)(=O)=O)c1C=O + [H], 431
C-C: CC(=O)Nc1[c]c(C(=CC#N)S(N)(=O)=O)c2onc(Cl)c2c1 + [CH]=O, 413
C-H: [CH2]C(=O)Nc1cc2c(Cl)noc2c(C(=CC#N)S(N)(=O)=O)c1C=O + [H], 411
C-Cl: CC(=O)Nc1cc2[c]noc2c(C(=CC#N)S(N)(=O)=O)c1C=O + [Cl], 410
C-H: CC(=O)Nc1cc2c(Cl)noc2c(C(=CC#N)S(N)(=O)=O)c1[C]=O + [H], 387
C-C: [CH3] + N#CC=C(c1c(C=O)c(N[C]=O)cc2c(Cl)noc12)S(N)(=O)=O, 377
C-N: C[C]=O + N#CC=C(c1c(C=O)c([NH])cc2c(Cl)noc12)S(N)(=O)=O, 371
N-S: CC(=O)Nc1cc2c(Cl)noc2c(C(=CC#N)[S](=O)=O)c1C=O + [NH2], 337
C-S: CC(=O)Nc1cc2c(Cl)noc2c([C]=CC#N)c1C=O + N[S](=O)=O, 307

NC(=O)CN=CCC=O

N-H: [NH]C(=O)CN=CCC=O + [H], 485
C-N: [NH2] + O=[C]CN=CCC=O, 426
C-H: NC(=O)CN=[C]CC=O + [H], 410
C-H: NC(=O)CN=CC[C]=O + [H], 375
C-H: NC(=O)CN=C[CH]C=O + [H], 353
C-H: NC(=O)[CH]N=CCC=O + [H], 352
C-C: [CH]=NCC(N)=O + [CH2]C=O, 349
C-C: N[C]=O + [CH2]N=CCC=O, 322
C-N: [CH2]C(N)=O + [N]=CCC=O, 309
C-C: [CH2]C=NCC(N)=O + [CH]=O, 296

COC(=O)CC(C)(C)c1ccccc1

C-H: COC(=O)CC(C)(C)c1cc[c]cc1 + [H], 472
C-H: COC(=O)CC(C)(C)c1c[c]ccc1 + [H], 470
C-H: COC(=O)CC(C)(C)c1[c]cccc1 + [H], 465
C-H: [CH2]C(C)(CC(=O)OC)c1ccccc1 + [H], 428
C-O: C[O] + CC(C)(C[C]=O)c1ccccc1, 420
C-H: [CH2]OC(=O)CC(C)(C)c1ccccc1 + [H], 416
C-C: COC(=O)C[C](C)C + [c]1ccccc1, 409
C-H: COC(=O)[CH]C(C)(C)c1ccccc1 + [H], 398
C-C: CO[C]=O + [CH2]C(C)(C)c1ccccc1, 392
C-O: [CH3] + CC(C)(CC([O])=O)c1ccccc1, 367
C-C: COC(=O)C[C](C)c1ccccc1 + [CH3], 317
C-C: [CH2]C(=O)OC + C[C](C)c1ccccc1, 300

CCc1cccc(CCN)c1

C-H: CCc1[c]ccc(CCN)c1 + [H], 472
C-H: CCc1cc[c]c(CCN)c1 + [H], 472
C-H: CCc1[c]c(CCN)ccc1 + [H], 470
C-H: CCc1c[c]cc(CCN)c1 + [H], 470
C-C: CCc1c[c]ccc1 + [CH2]CN, 434
C-C: [CH2]C + NCCc1c[c]ccc1, 427
C-H: [CH2]Cc1cccc(CCN)c1 + [H], 426
N-H: CCc1cccc(CC[NH])c1 + [H], 420
C-H: CCc1cccc(C[CH]N)c1 + [H], 385
C-H: CCc1cccc([CH]CN)c1 + [H], 374
C-H: C[CH]c1cccc(CCN)c1 + [H], 367
C-N: [CH2]Cc1cccc(CC)c1 + [NH2], 363
C-C: [CH3] + [CH2]c1cccc(CCN)c1, 324
C-C: [CH2]c1cccc(CC)c1 + [CH2]N, 297

CC(=O)CNS(=O)(=O)COC(C)=O

N-H: CC(=O)C[N]S(=O)(=O)COC(C)=O + [H], 455
C-O: CC(=O)CNS(=O)(=O)C[O] + C[C]=O, 425
C-H: CC(=O)CNS(=O)(=O)[CH]OC(C)=O + [H], 418
C-H: [CH2]C(=O)OCS(=O)(=O)NCC(C)=O + [H], 415
C-C: CC(=O)CNS(=O)(=O)CO[C]=O + [CH3], 407
C-H: [CH2]C(=O)CNS(=O)(=O)COC(C)=O + [H], 407
C-O: [CH2]S(=O)(=O)NCC(C)=O + CC([O])=O, 376
C-C: [CH3] + CC(=O)OCS(=O)(=O)NC[C]=O, 375
C-N: [CH2]C(C)=O + CC(=O)OCS([NH])(=O)=O, 371
C-H: CC(=O)[CH]NS(=O)(=O)COC(C)=O + [H], 354
C-C: C[C]=O + [CH2]NS(=O)(=O)COC(C)=O, 342
N-S: CC(=O)C[NH] + CC(=O)OC[S](=O)=O, 326
C-S: CC(=O)CN[S](=O)=O + [CH2]OC(C)=O, 305

C=CCC(=O)Br

C-H: [CH]=CCC(=O)Br + [H], 469
C-H: C=[C]CC(=O)Br + [H], 459
C-C: [CH]=C + [CH2]C(=O)Br, 401
C-H: C=C[CH]C(=O)Br + [H], 340
C-Br: C=CC[C]=O + [Br], 290